## Conformers (calculated, gas phase, atoms numbered as in the SMILES, hydrogens last, ±0.004 eV)

### [SiH3]c1cc(S)on1

| conformer | shape | relative energy (eV) |
| --- | --- | --- |
| 1 | C3-C4-S5-H12 -179° | 0.000 |
| 2 | C3-C4-S5-H12 -1° | 0.027 |

### CCOc1cccc2nccnc12

| conformer | shape | relative energy (eV) |
| --- | --- | --- |
| 1 | C1-C2-O3-C4 -180°; C2-O3-C4-C5 0° | 0.000 |
| 2 | C1-C2-O3-C4 -79°; C2-O3-C4-C5 -2° | 0.059 |
| 3 | C1-C2-O3-C4 175°; C2-O3-C4-C5 113° | 0.073 |
| 4 | C1-C2-O3-C4 147°; C2-O3-C4-C5 -136° | 0.087 |

### CCc1nnc(/N=C/N2CCC[C@]3(C#N)OCN[C@H]23)n1CC

| conformer | shape | relative energy (eV) |
| --- | --- | --- |
| 1 | C1-C2-C3-N4 -4°; N5-C6-N7-C8 11°; N7-C8-N9-C10 -159°; C6-N20-C21-C22 84°; hydrogen bond N18-H···N7 2.13 Å | 0.000 |
| 2 | C1-C2-C3-N4 98°; N5-C6-N7-C8 17°; N7-C8-N9-C10 0°; C6-N20-C21-C22 82° | 0.001 |
| 3 | C1-C2-C3-N4 -97°; N5-C6-N7-C8 9°; N7-C8-N9-C10 -160°; C6-N20-C21-C22 -82°; hydrogen bond N18-H···N7 2.12 Å | 0.005 |
| 4 | C1-C2-C3-N4 2°; N5-C6-N7-C8 -8°; N7-C8-N9-C10 164°; C6-N20-C21-C22 -84° | 0.025 |
| 5 | C1-C2-C3-N4 97°; N5-C6-N7-C8 -24°; N7-C8-N9-C10 4°; C6-N20-C21-C22 82° | 0.053 |

### CCc1nnc(/N=C/N2CCC[C@]3(C#N)OCN[C@@H]23)n1CC

| conformer | shape | relative energy (eV) |
| --- | --- | --- |
| 1 | C1-C2-C3-N4 97°; N5-C6-N7-C8 19°; N7-C8-N9-C10 -162°; C6-N20-C21-C22 86°; hydrogen bond N18-H···N7 2.14 Å | 0.000 |
| 2 | C1-C2-C3-N4 3°; N5-C6-N7-C8 -15°; N7-C8-N9-C10 -16°; C6-N20-C21-C22 -82° | 0.013 |
| 3 | C1-C2-C3-N4 -97°; N5-C6-N7-C8 6°; N7-C8-N9-C10 -13°; C6-N20-C21-C22 -83° | 0.018 |
| 4 | C1-C2-C3-N4 2°; N5-C6-N7-C8 -33°; N7-C8-N9-C10 7°; C6-N20-C21-C22 -82° | 0.050 |

### CCc1nnc(/N=C\N2CCC[C@]3(C#N)OCN[C@H]23)n1CC

| conformer | shape | relative energy (eV) |
| --- | --- | --- |
| 1 | C1-C2-C3-N4 -99°; N5-C6-N7-C8 -47°; N7-C8-N9-C10 162°; C6-N20-C21-C22 -79°; hydrogen bond N18-H···N5 2.15 Å | 0.000 |
| 2 | C1-C2-C3-N4 1°; N5-C6-N7-C8 36°; N7-C8-N9-C10 14°; C6-N20-C21-C22 -82° | 0.142 |
| 3 | C1-C2-C3-N4 -1°; N5-C6-N7-C8 32°; N7-C8-N9-C10 24°; C6-N20-C21-C22 87° | 0.162 |
| 4 | C1-C2-C3-N4 -99°; N5-C6-N7-C8 28°; N7-C8-N9-C10 25°; C6-N20-C21-C22 -82° | 0.169 |
| 5 | C1-C2-C3-N4 -97°; N5-C6-N7-C8 -26°; N7-C8-N9-C10 -19°; C6-N20-C21-C22 -80° | 0.229 |

### CCc1nnc(/N=C\N2CCC[C@]3(C#N)OCN[C@@H]23)n1CC

| conformer | shape | relative energy (eV) |
| --- | --- | --- |
| 1 | C1-C2-C3-N4 -5°; N5-C6-N7-C8 46°; N7-C8-N9-C10 1°; C6-N20-C21-C22 83° | 0.000 |
| 2 | C1-C2-C3-N4 7°; N5-C6-N7-C8 -44°; N7-C8-N9-C10 156°; C6-N20-C21-C22 -84° | 0.008 |
| 3 | C1-C2-C3-N4 -100°; N5-C6-N7-C8 105°; N7-C8-N9-C10 -30°; C6-N20-C21-C22 -76° | 0.037 |